Geometry (computed, gas phase, Å, at the energy minimum):

44
C15H21N5OS2
C -0.0999 -0.6631 2.3394
H 0.4758 -2.8468 -2.3629
H -2.6645 -0.3036 1.5329
N 1.6887 3.1406 2.1948
N -1.2400 3.3566 4.9160
O -1.0161 4.6834 5.1820
H -1.0049 0.5487 -3.8701
C -0.2030 0.1343 -4.4785
C -0.3430 3.0700 4.0035
H 0.9668 -0.4911 2.4378
H 2.5953 -1.9408 -3.2103
H 0.7329 0.6397 -4.2514
S -0.0644 -1.6493 -4.2707
C -2.6122 -0.6641 -0.5950
H -1.8564 -2.5039 -1.4134
N -0.0010 5.2170 4.4510
H -0.3318 -1.6683 2.6966
C -0.3029 -1.0308 -1.5296
C 0.2566 -1.2382 -0.1052
H 2.1420 -1.0243 0.9478
H 3.6052 -1.2783 -1.0152
C -2.0725 -0.8685 0.8103
C -1.7732 -1.4282 -1.6066
H -0.4397 0.2989 -5.5270
C -0.6040 -0.4645 0.9114
H 2.1250 -0.3143 -2.7417
N 1.4430 4.2364 2.8000
S -0.8978 0.4331 3.5417
N 0.9750 1.9570 2.4100
H -0.5096 0.5997 0.6690
H -0.2235 0.0446 -1.7397
H 2.5388 -2.6611 -0.8430
C 1.7313 -0.8388 -0.0443
H -3.6544 -0.9810 -0.6500
C 2.5620 -1.5912 -1.0729
H -2.1621 -1.9272 1.0804
C -0.0088 1.8861 3.2729
C 0.5552 -1.7721 -2.5631
C 0.4200 4.2107 3.7148
H -2.5918 0.4027 -0.8383
C 2.0235 -1.3710 -2.4784
H 1.8120 0.2394 -0.2166
H -2.1474 -1.2679 -2.6171
H 0.1760 -2.3104 0.1285
SMILES: CS[C@H]1CCC[C@H]2[C@H](CSc3nnnc4nonc34)CCC[C@@H]21

44
C15H21N5OS2
N -1.5482 -2.1917 2.9140
H 2.5010 2.5864 0.5785
H 0.7815 -1.6657 -0.7805
C 1.4168 2.7342 0.5516
C 1.0182 3.2684 -0.8205
H -1.3271 1.6704 -1.1101
H -0.0475 3.5054 -0.8382
S 0.9008 2.8164 -3.5715
H 2.1336 4.3775 -4.8370
C -0.8906 0.9435 -1.7986
H -2.5927 -0.3735 -1.6377
H 1.5507 4.1966 -1.0320
C 2.2468 3.9842 -3.8296
H 1.0563 1.0362 1.8220
C -1.5078 -0.4267 -1.5416
C 0.6301 0.8964 -1.6339
C -2.8023 -4.4405 3.5911
H 2.1990 4.8116 -3.1255
H -1.5405 -1.9598 -0.0249
H -1.1558 -1.1277 -2.3046
C 1.0284 0.3770 -0.2395
C 0.3873 -1.0012 -0.0018
N -2.7122 -2.1941 3.6892
H 0.3478 -1.0541 2.1822
H -0.3517 1.5722 0.9325
C 1.3234 2.2373 -1.9017
C -1.0000 -3.2989 2.4801
H 1.0107 0.1825 -2.3729
O -2.3976 -6.4676 3.1820
H -1.1396 1.2815 -2.8057
H 2.4032 2.0524 -1.9110
C 0.7250 1.4081 0.8511
N -3.2766 -5.6472 3.8178
S 0.4437 -3.3289 1.5351
H 3.2107 3.4846 -3.7512
C 0.8217 -1.5664 1.3477
N -1.3779 -5.7947 2.5587
C -1.1293 -0.9576 -0.1641
H 1.1786 3.4668 1.3236
C -1.6363 -4.5353 2.8176
H -1.5667 -0.3311 0.6169
H 1.9046 -1.5050 1.4611
H 2.1169 0.2323 -0.2461
N -3.3363 -3.2542 4.0276
SMILES: CS[C@H]1CCC[C@H]2[C@@H](CSc3nnnc4nonc34)CCC[C@H]21

38
C12H16F3N3O2S2
H -1.2440 3.1353 1.2899
C 0.2538 -2.3135 1.2210
H -1.0655 -0.8797 2.2901
O -0.1058 0.8590 0.8362
C 0.5193 1.6679 -0.1328
H 1.0781 -3.6529 2.7359
C -0.4951 2.6696 -0.6681
H 0.9178 1.0599 -0.9460
H 0.4274 -1.2782 3.1835
C -0.0148 -1.1453 2.1995
C 1.2610 -3.3527 1.7062
H 0.4385 -1.1578 -0.7018
H 0.2405 2.6332 -2.6981
H 0.9571 3.8822 -1.6699
N -1.2798 -0.7357 -3.0456
S -3.3076 0.1146 -1.9562
C -0.8906 3.6618 0.4066
C 0.9599 -1.3237 0.2403
F -0.7044 -3.7757 -0.3567
C 2.4011 -1.7561 0.0431
H 3.0666 -0.9126 -0.1371
F -1.8735 -2.0660 0.2280
S 2.8857 -2.5593 1.5971
H -0.0277 4.2689 0.6759
C -0.9854 -2.9657 0.6718
O -1.7697 2.0109 -0.9740
F -1.6072 -3.7046 1.6028
C 0.7332 -0.1851 1.2683
H 2.4928 -2.4625 -0.7812
H 1.2446 -4.2361 1.0691
H -0.6908 4.0835 -2.2715
N -2.5208 -1.0049 -2.9441
C 0.0341 3.3556 -1.9121
H 1.6673 0.2142 1.6774
N -0.8392 0.3603 -2.3750
H -1.6785 4.3168 0.0399
H 1.3431 2.2395 0.3135
C -1.8216 0.9349 -1.7260
SMILES: CC(C)(CO[C@H]1C[C@]2(C(F)(F)F)CSC[C@H]12)Oc1nnns1